## Conformers (calculated, isolated molecules, atoms numbered as in the SMILES, hydrogens last, ±0.1 kcal/mol)

### O=C[C@@H]1CCC[C@H]1C(=O)O

{"conformer": "1", "shape": "O1-C2-C3-C4 120°; C6-C7-C8-O9 105°; C7-C8-O10-H20 179°", "energy_above_the_lowest_kcal_per_mol": 0.00}
{"conformer": "2", "shape": "O1-C2-C3-C4 -7°; C6-C7-C8-O9 107°; C7-C8-O10-H20 178°", "energy_above_the_lowest_kcal_per_mol": 0.28}
{"conformer": "3", "shape": "O1-C2-C3-C4 143°; C6-C7-C8-O9 8°; C7-C8-O10-H20 0°; hydrogen bond O10-H···O1 1.90 Å", "energy_above_the_lowest_kcal_per_mol": 0.62}
{"conformer": "4", "shape": "O1-C2-C3-C4 -6°; C6-C7-C8-O9 14°; C7-C8-O10-H20 -178°", "energy_above_the_lowest_kcal_per_mol": 0.66}
{"conformer": "5", "shape": "O1-C2-C3-C4 113°; C6-C7-C8-O9 -103°; C7-C8-O10-H20 -178°", "energy_above_the_lowest_kcal_per_mol": 1.11}

### CCO[C@@H](C(=O)N(CN)[C@@H]1CCCN[C@@H]1C(C)(C)C)[N+](=O)[O-]

{"conformer": "1", "shape": "C1-C2-O3-C4 -174°; C2-O3-C4-C5 173°; O3-C4-C5-O6 122°; C4-C5-N7-C8 -13°; C5-N7-C8-N9 105°; N7 on C10 axial; C16 on C15 equatorial; hydrogen bond N14-H···O6 1.99 Å", "energy_above_the_lowest_kcal_per_mol": 0.00}
{"conformer": "2", "shape": "C1-C2-O3-C4 71°; C2-O3-C4-C5 134°; O3-C4-C5-O6 -107°; C4-C5-N7-C8 -9°; C5-N7-C8-N9 111°; N7 on C10 axial; C16 on C15 equatorial; hydrogen bond N14-H···O6 1.99 Å", "energy_above_the_lowest_kcal_per_mol": 1.54}
{"conformer": "3", "shape": "C1-C2-O3-C4 -84°; C2-O3-C4-C5 159°; O3-C4-C5-O6 47°; C4-C5-N7-C8 -19°; C5-N7-C8-N9 83°; N7 on C10 axial; C16 on C15 equatorial; hydrogen bond N14-H···O6 1.99 Å", "energy_above_the_lowest_kcal_per_mol": 2.88}
{"conformer": "4", "shape": "C1-C2-O3-C4 -179°; C2-O3-C4-C5 173°; O3-C4-C5-O6 10°; C4-C5-N7-C8 24°; C5-N7-C8-N9 -126°; N7 on C10 axial; C16 on C15 equatorial; hydrogen bond N9-H···O21 2.24 Å; hydrogen bond N14-H···N9 2.12 Å", "energy_above_the_lowest_kcal_per_mol": 4.47}
{"conformer": "5", "shape": "C1-C2-O3-C4 179°; C2-O3-C4-C5 78°; O3-C4-C5-O6 4°; C4-C5-N7-C8 22°; C5-N7-C8-N9 -125°; N7 on C10 axial; C16 on C15 equatorial; hydrogen bond N9-H···O21 2.27 Å; hydrogen bond N14-H···N9 2.13 Å", "energy_above_the_lowest_kcal_per_mol": 5.94}

### CCO[C@@H](C(=O)N(CN)[C@@H]1CCCN[C@H]1C(C)(C)C)[N+](=O)[O-]

{"conformer": "1", "shape": "C1-C2-O3-C4 -78°; C2-O3-C4-C5 -28°; O3-C4-C5-O6 86°; C4-C5-N7-C8 1°; C5-N7-C8-N9 72°; N7 on C10 equatorial; C16 on C15 equatorial", "energy_above_the_lowest_kcal_per_mol": 0.00}
{"conformer": "2", "shape": "C1-C2-O3-C4 179°; C2-O3-C4-C5 170°; O3-C4-C5-O6 113°; C4-C5-N7-C8 7°; C5-N7-C8-N9 89°; N7 on C10 equatorial; C16 on C15 equatorial; hydrogen bond N9-H···O3 2.24 Å", "energy_above_the_lowest_kcal_per_mol": 0.09}
{"conformer": "3", "shape": "C1-C2-O3-C4 -77°; C2-O3-C4-C5 174°; O3-C4-C5-O6 125°; C4-C5-N7-C8 -16°; C5-N7-C8-N9 115°; N7 on C10 equatorial; C16 on C15 equatorial", "energy_above_the_lowest_kcal_per_mol": 0.85}
{"conformer": "4", "shape": "C1-C2-O3-C4 176°; C2-O3-C4-C5 66°; O3-C4-C5-O6 -133°; C4-C5-N7-C8 -3°; C5-N7-C8-N9 -99°; N7 on C10 equatorial; C16 on C15 equatorial", "energy_above_the_lowest_kcal_per_mol": 2.44}
{"conformer": "5", "shape": "C1-C2-O3-C4 179°; C2-O3-C4-C5 71°; O3-C4-C5-O6 21°; C4-C5-N7-C8 9°; C5-N7-C8-N9 81°; N7 on C10 equatorial; C16 on C15 equatorial", "energy_above_the_lowest_kcal_per_mol": 5.31}